# Computed conformers of CC(C)[C@H]1C[C@H](N)CC[C@@H]2SCCC[C@H]2[C@H]1B(O)O (isolated molecules, atoms numbered as in the SMILES, hydrogens last, from a machine-learned potential, ±0.1 kcal/mol)

| conformer | shape | relative energy (kcal/mol) |
| --- | --- | --- |
| 1 | C1-C2-C4-C5 165°; C5-C6-N7-H31 67°; C15-C16-B17-O18 92°; C16-B17-O18-H46 -179°; C16-B17-O19-H47 178°; C9 on C10 equatorial; C16 on C15 equatorial | 0.00 |
| 2 | C1-C2-C4-C5 63°; C5-C6-N7-H31 -179°; C15-C16-B17-O18 -82°; C16-B17-O18-H46 -180°; C16-B17-O19-H47 2° | 1.68 |
| 3 | C1-C2-C4-C5 175°; C5-C6-N7-H31 166°; C15-C16-B17-O18 -178°; C16-B17-O18-H46 176°; C16-B17-O19-H47 -174°; C9 on C10 equatorial; C16 on C15 equatorial | 2.32 |
| 4 | C1-C2-C4-C5 -37°; C5-C6-N7-H31 -180°; C15-C16-B17-O18 15°; C16-B17-O18-H46 -5°; C16-B17-O19-H47 -4° | 3.45 |
| 5 | C1-C2-C4-C5 173°; C5-C6-N7-H31 174°; C15-C16-B17-O18 72°; C16-B17-O18-H46 179°; C16-B17-O19-H47 0° | 5.32 |